## Conformers (computed, isolated molecules, atoms numbered as in the SMILES, hydrogens last, ±0.1 kcal/mol)

### COC(=O)[C@@]12CC[C@H](Cl)C[C@H]1N2

conformer: shape | energy above the lowest (kcal/mol)
1: C1-O2-C3-O4 1°; O2-C3-C5-C6 7°; hydrogen bond N12-H···O4 2.14 Å | 0.00
2: C1-O2-C3-O4 0°; O2-C3-C5-C6 -174°; C3 on C5 axial; N12 on C5 equatorial; Cl9 on C8 axial; N12 on C11 equatorial | 0.28
3: C1-O2-C3-O4 -1°; O2-C3-C5-C6 -180° | 1.31

### COC(=O)[C@@]12CC[C@@H](F)[C@@H]([N+](=O)[O-])[C@@H]1CCO[C@@H]([N+](=O)[O-])C2

1: C1-O2-C3-O4 4°; O2-C3-C5-C6 21°; C8-C10-N11-O12 -149°; O17-C18-N19-O20 29°; C3 on C5 axial; C22 on C5 equatorial; F9 on C8 equatorial; N11 on C10 axial; C15 on C14 axial | 0.00
2: C1-O2-C3-O4 -2°; O2-C3-C5-C6 -170°; C8-C10-N11-O12 -82°; O17-C18-N19-O20 -154° | 3.12
3: C1-O2-C3-O4 1°; O2-C3-C5-C6 59°; C8-C10-N11-O12 -71°; O17-C18-N19-O20 25°; C3 on C5 equatorial; C22 on C5 axial; F9 on C8 axial; N11 on C10 equatorial; C15 on C14 equatorial | 3.17
4: C1-O2-C3-O4 1°; O2-C3-C5-C6 21°; C8-C10-N11-O12 99°; O17-C18-N19-O20 23° | 3.89

### COC(=O)[C@@]12CC[C@@H](F)[C@@H]([N+](=O)[O-])[C@H]1CCO[C@H]([N+](=O)[O-])C2

1: C1-O2-C3-O4 -5°; O2-C3-C5-C6 -153°; C8-C10-N11-O12 -146°; O17-C18-N19-O20 -32°; C3 on C5 axial; C22 on C5 equatorial; F9 on C8 equatorial; N11 on C10 axial; C15 on C14 equatorial | 0.00
2: C1-O2-C3-O4 5°; O2-C3-C5-C6 19°; C8-C10-N11-O12 -137°; O17-C18-N19-O20 -32°; C3 on C5 axial; C22 on C5 equatorial; F9 on C8 equatorial; N11 on C10 axial; C15 on C14 equatorial | 1.02
3: C1-O2-C3-O4 6°; O2-C3-C5-C6 7°; C8-C10-N11-O12 70°; O17-C18-N19-O20 163°; C3 on C5 axial; C22 on C5 equatorial; F9 on C8 equatorial; N11 on C10 axial; C15 on C14 equatorial | 3.00
4: C1-O2-C3-O4 6°; O2-C3-C5-C6 12°; C8-C10-N11-O12 51°; O17-C18-N19-O20 161°; C3 on C5 axial; C22 on C5 equatorial; F9 on C8 equatorial; N11 on C10 axial; C15 on C14 equatorial | 3.75

### COC(=O)[C@@]12CC[C@@H](N(C)C)C[C@]1(S(C)(=O)=O)OC2

1: C1-O2-C3-O4 9°; O2-C3-C5-C6 -77°; C7-C8-N9-C10 -73°; C12-C13-S14-C15 -80° | 0.00
2: C1-O2-C3-O4 8°; O2-C3-C5-C6 -84°; C7-C8-N9-C10 50°; C12-C13-S14-C15 -79° | 0.12
3: C1-O2-C3-O4 9°; O2-C3-C5-C6 -78°; C7-C8-N9-C10 63°; C12-C13-S14-C15 -81° | 0.16
4: C1-O2-C3-O4 9°; O2-C3-C5-C6 -77°; C7-C8-N9-C10 169°; C12-C13-S14-C15 -81° | 0.54
5: C1-O2-C3-O4 -6°; O2-C3-C5-C6 110°; C7-C8-N9-C10 -73°; C12-C13-S14-C15 -79° | 1.25

### COC(=O)[C@@]12CC[C@H](N(C)C)C[C@@]1(S(C)(=O)=O)OC2

1: C1-O2-C3-O4 -1°; O2-C3-C5-C6 -155°; C7-C8-N9-C10 -52°; C12-C13-S14-C15 81° | 0.00
2: C1-O2-C3-O4 0°; O2-C3-C5-C6 35°; C7-C8-N9-C10 163°; C12-C13-S14-C15 81° | 0.40
3: C1-O2-C3-O4 1°; O2-C3-C5-C6 29°; C7-C8-N9-C10 -54°; C12-C13-S14-C15 81° | 0.61
4: C1-O2-C3-O4 1°; O2-C3-C5-C6 31°; C7-C8-N9-C10 171°; C12-C13-S14-C15 80° | 1.85

### COC(=O)[C@@]12CC[C@H](N(C)C)C[C@]1(S(C)(=O)=O)OC2

1: C1-O2-C3-O4 -4°; O2-C3-C5-C6 105°; C7-C8-N9-C10 -77°; C12-C13-S14-C15 -80° | 0.00
2: C1-O2-C3-O4 -6°; O2-C3-C5-C6 107°; C7-C8-N9-C10 161°; C12-C13-S14-C15 -79° | 0.17
3: C1-O2-C3-O4 -6°; O2-C3-C5-C6 107°; C7-C8-N9-C10 69°; C12-C13-S14-C15 -78° | 0.35
4: C1-O2-C3-O4 -5°; O2-C3-C5-C6 107°; C7-C8-N9-C10 179°; C12-C13-S14-C15 -81° | 0.54